**Computed bond dissociation enthalpies of COc1cc(O)[nH]n1 (isolated molecules, 298.15 K, machine-learned potential, ±1.9 kJ/mol)**

{"bond": "C-H", "radicals_formed": "COc1[c]c(O)[nH]n1 + hydrogen atom, [H]", "bond_dissociation_enthalpy_kj_per_mol": 511}
{"bond": "C-O", "radicals_formed": "COc1c[c][nH]n1 + hydroxyl radical, [OH]", "bond_dissociation_enthalpy_kj_per_mol": 486}
{"bond": "C-O", "radicals_formed": "methoxy radical, C[O] + Oc1c[c]n[nH]1", "bond_dissociation_enthalpy_kj_per_mol": 451}
{"bond": "C-H", "radicals_formed": "[CH2]Oc1cc(O)[nH]n1 + hydrogen atom, [H]", "bond_dissociation_enthalpy_kj_per_mol": 413}
{"bond": "N-H", "radicals_formed": "COC1=N[N]C(O)=C1 + hydrogen atom, [H]", "bond_dissociation_enthalpy_kj_per_mol": 376}
{"bond": "O-H", "radicals_formed": "COc1cc([O])[nH]n1 + hydrogen atom, [H]", "bond_dissociation_enthalpy_kj_per_mol": 320}
{"bond": "C-O", "radicals_formed": "methyl radical, [CH3] + [O]c1cc(O)[nH]n1", "bond_dissociation_enthalpy_kj_per_mol": 267}